## Electron affinities of radicals, computed (isolated molecules, 298.15 K, ±0.02 eV)

{"radical": "CC(C)C1CCC(=O)[C](S)C1", "anion": "CC(C)C1CCC(=O)[C-](S)C1", "electron_affinity_ev": 1.656}
{"radical": "C=C[C](NC=CCF)C(C)=O", "anion": "C=C[C-](NC=CCF)C(C)=O", "electron_affinity_ev": 1.874}
{"radical": "C=CC([N]C=CCF)C(C)=O", "anion": "C=CC([N-]C=CCF)C(C)=O", "electron_affinity_ev": 2.126}
{"radical": "CC1C[CH]C(=O)C(C#N)C1", "anion": "CC1C[CH-]C(=O)C(C#N)C1", "electron_affinity_ev": 2.207}
{"radical": "[CH2]C(=O)C(C=C)NC=CCF", "anion": "C=CC(NC=CCF)C([CH2-])=O", "electron_affinity_ev": 2.486}
{"radical": "CC(C)C1CCC(=O)C([S])C1", "anion": "CC(C)C1CCC(=O)C([S-])C1", "electron_affinity_ev": 2.586}
{"radical": "CC1CCC(=O)[C](C#N)C1", "anion": "CC1CCC(=O)[C-](C#N)C1", "electron_affinity_ev": 2.604}
{"radical": "[CH2]C(=O)Oc1cc(C(F)(F)F)on1", "anion": "[CH2-]C(=O)Oc1cc(C(F)(F)F)on1", "electron_affinity_ev": 2.758}
{"radical": "CC(C)(C)c1cnc(C([O])=O)nc1", "anion": "CC(C)(C)c1cnc(C(=O)[O-])nc1", "electron_affinity_ev": 3.378}
{"radical": "COC(=O)N(B([O])O)S(=O)(=O)c1nnn[nH]1", "anion": "COC(=O)N(B([O-])O)S(=O)(=O)c1nnn[nH]1", "electron_affinity_ev": 4.540}
{"radical": "COC(=O)N(B(O)O)S(=O)(=O)C1=NN=N[N]1", "anion": "COC(=O)N(B(O)O)S(=O)(=O)c1nnn[n-]1", "electron_affinity_ev": 5.337}